Computed positions (Å), molecules relaxed and distorted. Atoms in the order of the SMILES, hydrogens last

CC(=O)ONC(=S)Nc1ccccc1

Relaxed:
atom	x (Å)	y (Å)	z (Å)
C1	2.858	2.625	1.652
C2	2.234	1.431	2.300
O3	1.843	1.341	3.429
O4	2.162	0.395	1.408
N5	1.543	-0.772	1.963
C6	0.296	-1.077	1.394
S7	-0.704	-2.033	2.289
N8	0.153	-0.601	0.145
C9	-0.876	-0.756	-0.805
C10	-2.132	-1.291	-0.533
C11	-3.071	-1.368	-1.557
C12	-2.780	-0.922	-2.839
C13	-1.525	-0.384	-3.103
C14	-0.579	-0.302	-2.094
H15	3.192	3.311	2.423
H16	2.110	3.119	1.033
H17	3.687	2.327	1.017
H18	1.456	-0.633	2.966
H19	0.942	-0.066	-0.184
H20	-2.367	-1.644	0.456
H21	-4.044	-1.787	-1.339
H22	-3.520	-0.989	-3.623
H23	-1.278	-0.032	-4.094
H24	0.401	0.111	-2.302

1.902 eV higher:
atom	x (Å)	y (Å)	z (Å)
C1	2.859	2.602	1.574
C2	2.194	1.456	2.292
O3	1.808	1.365	3.438
O4	2.200	0.393	1.475
N5	1.517	-0.772	1.900
C6	0.292	-1.002	1.407
S7	-0.684	-2.069	2.297
N8	0.226	-0.596	0.129
C9	-0.909	-0.727	-0.844
C10	-2.113	-1.258	-0.488
C11	-3.128	-1.366	-1.497
C12	-2.826	-0.944	-2.807
C13	-1.541	-0.328	-3.109
C14	-0.605	-0.352	-2.076
H15	3.209	3.306	2.484
H16	2.044	3.081	0.996
H17	3.686	2.413	1.041
H18	1.445	-0.611	2.985
H19	0.998	-0.042	-0.178
H20	-2.363	-1.715	0.476
H21	-4.028	-1.781	-1.292
H22	-3.589	-1.037	-3.645
H23	-1.319	-0.041	-4.147
H24	0.494	0.156	-2.351

COC(=O)/C=C/[C@@H]1C[C@@H]1c1ccco1

Relaxed:
atom	x (Å)	y (Å)	z (Å)
C1	3.312	2.868	2.237
O2	2.007	2.867	1.652
C3	1.517	1.638	1.399
O4	2.122	0.623	1.641
C5	0.173	1.725	0.799
C6	-0.484	0.610	0.467
C7	-1.819	0.590	-0.134
C8	-2.778	-0.517	0.239
C9	-2.180	-0.510	-1.129
C10	-1.192	-1.534	-1.480
C11	-0.925	-2.778	-1.007
C12	0.196	-3.265	-1.754
C13	0.519	-2.279	-2.624
O14	-0.313	-1.214	-2.473
H15	3.556	3.911	2.403
H16	4.030	2.408	1.562
H17	3.307	2.320	3.175
H18	-0.241	2.711	0.644
H19	0.003	-0.343	0.648
H20	-2.257	1.556	-0.339
H21	-2.413	-1.257	0.936
H22	-3.821	-0.261	0.341
H23	-2.817	-0.184	-1.940
H24	-1.463	-3.288	-0.228
H25	0.688	-4.216	-1.656
H26	1.276	-2.180	-3.380

1.746 eV higher:
atom	x (Å)	y (Å)	z (Å)
C1	3.312	2.868	2.237
O2	2.007	2.867	1.652
C3	1.517	1.638	1.399
O4	2.122	0.623	1.641
C5	0.173	1.725	0.799
C6	-0.484	0.610	0.467
C7	-1.819	0.590	-0.134
C8	-2.778	-0.517	0.239
C9	-2.180	-0.510	-1.129
C10	-1.192	-1.534	-1.480
C11	-0.925	-2.778	-1.007
C12	0.097	-3.075	-1.774
C13	0.519	-2.279	-2.624
O14	-0.313	-1.214	-2.473
H15	3.556	3.911	2.403
H16	4.030	2.408	1.562
H17	3.307	2.320	3.175
H18	-0.241	2.711	0.644
H19	0.003	-0.343	0.648
H20	-2.257	1.556	-0.339
H21	-2.413	-1.257	0.936
H22	-3.821	-0.261	0.341
H23	-2.817	-0.184	-1.940
H24	-1.463	-3.288	-0.228
H25	0.688	-4.216	-1.656
H26	1.276	-2.180	-3.380

N#C/C=C(/O)CCO

Relaxed:
atom	x (Å)	y (Å)	z (Å)
N1	-3.293	1.486	-0.359
C2	-2.685	0.565	-0.001
C3	-1.936	-0.555	0.444
C4	-0.633	-0.696	0.136
O5	0.018	-1.788	0.578
C6	0.150	0.273	-0.696
C7	1.432	0.726	-0.025
O8	2.293	-0.415	0.063
H9	-2.434	-1.304	1.039
H10	0.966	-1.658	0.425
H11	-0.468	1.140	-0.922
H12	0.410	-0.207	-1.642
H13	1.222	1.122	0.972
H14	1.906	1.506	-0.621
H15	3.051	-0.198	0.609

0.319 eV higher:
atom	x (Å)	y (Å)	z (Å)
N1	-3.316	1.484	-0.361
C2	-2.668	0.566	0.036
C3	-1.941	-0.543	0.413
C4	-0.651	-0.710	0.149
O5	0.048	-1.805	0.579
C6	0.114	0.240	-0.693
C7	1.451	0.741	-0.026
O8	2.304	-0.411	0.114
H9	-2.443	-1.296	1.026
H10	0.954	-1.696	0.424
H11	-0.442	1.124	-0.927
H12	0.428	-0.217	-1.654
H13	1.215	1.142	0.966
H14	1.902	1.522	-0.617
H15	3.072	-0.208	0.592

CC(=O)OC1=C[C@@H](Cc2ccccc2)C1

5.804 eV higher:
atom	x (Å)	y (Å)	z (Å)
C1	-5.076	1.432	1.812
C2	-3.676	0.923	1.952
O3	-3.412	0.087	2.821
O4	-3.040	1.180	0.952
C5	-1.782	0.695	1.044
C6	-0.966	-0.164	1.758
C7	0.268	-0.133	0.762
C8	0.754	-1.258	0.353
C9	1.878	-1.023	-0.690
C10	3.089	-0.713	-0.265
C11	4.150	-0.280	-1.324
C12	3.906	-0.375	-2.598
C13	2.516	-0.699	-3.058
C14	1.527	-1.015	-2.093
C15	-0.671	0.949	-0.067
H16	-4.890	2.642	1.729
H17	-5.778	1.249	2.491
H18	-5.676	1.240	0.743
H19	-1.097	-0.672	2.729
H20	1.060	0.443	1.248
H21	0.081	-1.711	-0.159
H22	1.391	-1.861	1.061
H23	3.374	-0.534	0.808
H24	5.177	-0.091	-0.858
H25	4.643	-0.016	-3.265
H26	2.410	-0.731	-4.035
H27	0.486	-1.334	-2.369
H28	-0.390	1.898	-0.185
H29	-0.773	0.388	-1.070

Relaxed:
atom	x (Å)	y (Å)	z (Å)
C1	-5.118	1.506	1.733
C2	-3.804	0.823	1.948
O3	-3.512	0.120	2.872
O4	-2.952	1.116	0.923
C5	-1.679	0.615	0.969
C6	-0.939	-0.145	1.786
C7	0.276	-0.012	0.883
C8	0.814	-1.293	0.259
C9	1.898	-1.013	-0.743
C10	3.186	-0.686	-0.314
C11	4.184	-0.372	-1.228
C12	3.909	-0.379	-2.591
C13	2.632	-0.706	-3.031
C14	1.636	-1.019	-2.112
C15	-0.619	0.870	-0.055
H16	-4.964	2.582	1.684
H17	-5.788	1.261	2.549
H18	-5.548	1.191	0.784
H19	-1.117	-0.652	2.718
H20	1.094	0.562	1.323
H21	-0.012	-1.828	-0.217
H22	1.199	-1.938	1.053
H23	3.407	-0.684	0.745
H24	5.177	-0.129	-0.876
H25	4.686	-0.138	-3.304
H26	2.411	-0.719	-4.090
H27	0.644	-1.278	-2.462
H28	-0.303	1.907	-0.165
H29	-0.798	0.436	-1.039

CSC/C=C\c1ccc(C(F)(F)F)cc1

0.405 eV higher:
atom	x (Å)	y (Å)	z (Å)
C1	1.962	-1.253	2.083
S2	3.102	-2.103	0.990
C3	2.191	-1.835	-0.573
C4	0.907	-2.582	-0.540
C5	-0.363	-2.062	-0.468
C6	-0.662	-0.654	-0.474
C7	-0.135	0.222	-1.428
C8	-0.538	1.593	-1.415
C9	-1.359	2.056	-0.375
C10	-1.759	3.508	-0.365
F11	-2.992	3.679	-0.892
F12	-0.914	4.236	-1.004
F13	-1.795	3.957	0.906
C14	-1.884	1.179	0.534
C15	-1.547	-0.166	0.523
H16	1.880	-0.205	1.878
H17	1.018	-1.708	2.119
H18	2.414	-1.358	3.089
H19	2.828	-2.196	-1.348
H20	2.073	-0.764	-0.701
H21	0.970	-3.638	-0.533
H22	-1.165	-2.737	-0.339
H23	0.471	-0.143	-2.212
H24	-0.153	2.277	-2.127
H25	-2.578	1.580	1.348
H26	-1.941	-0.815	1.257

Relaxed:
atom	x (Å)	y (Å)	z (Å)
C1	1.987	-1.266	2.120
S2	3.100	-2.108	0.984
C3	2.183	-1.831	-0.557
C4	0.901	-2.595	-0.550
C5	-0.335	-2.082	-0.470
C6	-0.688	-0.650	-0.468
C7	-0.191	0.238	-1.424
C8	-0.524	1.586	-1.385
C9	-1.367	2.060	-0.387
C10	-1.759	3.506	-0.348
F11	-2.974	3.706	-0.881
F12	-0.905	4.278	-1.025
F13	-1.811	3.971	0.906
C14	-1.894	1.185	0.558
C15	-1.560	-0.160	0.509
H16	1.897	-0.212	1.860
H17	1.004	-1.731	2.116
H18	2.422	-1.354	3.112
H19	2.846	-2.180	-1.348
H20	2.034	-0.762	-0.681
H21	1.007	-3.673	-0.514
H22	-1.164	-2.772	-0.356
H23	0.446	-0.132	-2.215
H24	-0.133	2.265	-2.128
H25	-2.554	1.555	1.329
H26	-1.966	-0.840	1.246

OO[C@@H]1CCC[C@H](C(F)(F)F)C1

3.130 eV higher:
atom	x (Å)	y (Å)	z (Å)
O1	-0.731	-2.439	-2.227
O2	0.197	-2.369	-1.171
C3	0.486	-0.954	-0.900
C4	1.518	-1.028	0.188
C5	1.703	0.418	0.641
C6	0.530	1.113	1.274
C7	-0.619	1.012	0.075
C8	-1.930	1.675	0.661
F9	-1.790	2.722	1.113
F10	-2.423	0.934	1.650
F11	-2.703	1.602	-0.334
C12	-0.919	-0.369	-0.330
H13	-0.181	-2.867	-2.865
H14	0.784	-0.462	-1.755
H15	1.236	-1.535	1.106
H16	2.471	-1.436	-0.256
H17	2.167	0.975	-0.104
H18	2.654	0.382	1.501
H19	0.154	0.449	2.002
H20	0.763	2.077	1.549
H21	-0.304	1.583	-0.772
H22	-1.168	-0.992	0.590
H23	-1.637	-0.532	-1.088

Relaxed:
atom	x (Å)	y (Å)	z (Å)
O1	-0.667	-2.435	-2.328
O2	0.282	-2.390	-1.225
C3	0.437	-1.021	-0.877
C4	1.527	-1.002	0.179
C5	1.754	0.422	0.677
C6	0.464	1.044	1.203
C7	-0.622	1.000	0.131
C8	-1.905	1.616	0.630
F9	-1.725	2.887	1.016
F10	-2.408	0.956	1.683
F11	-2.854	1.627	-0.315
C12	-0.860	-0.431	-0.350
H13	-0.120	-2.872	-2.988
H14	0.765	-0.469	-1.765
H15	1.214	-1.642	1.008
H16	2.444	-1.421	-0.234
H17	2.142	1.035	-0.142
H18	2.512	0.424	1.458
H19	0.120	0.488	2.078
H20	0.640	2.071	1.518
H21	-0.316	1.621	-0.715
H22	-1.202	-1.048	0.485
H23	-1.622	-0.460	-1.125